Calculated positions (Å), relaxed molecules. Atoms in no particular order

{"atoms": ["O", "N", "H", "H", "C", "O", "O", "C", "C", "C", "H", "C", "N", "H", "H", "C", "H", "C", "C", "H", "H", "C", "H", "O", "H"],
 "positions": [[-2.33, -0.03, -3.72], [-1.26, 0.24, -1.78], [2.88, 1.89, 1.32], [-3.29, -0.38, 1.93], [-2.4, 0.48, -2.47], [-3.35, 1.09, -2.04], [-2.66, -1.42, -0.01], [1.87, -1.31, 0.85], [0.6, -1.06, 0.37], [2.24, 1.06, 1.06], [-0.63, -0.46, -2.13], [0.13, 0.24, 0.21], [4.01, -0.49, 1.64], [-0.05, -1.89, 0.11], [0.62, 2.32, 0.45], [0.97, 1.3, 0.56], [2.22, -2.32, 0.97], [-1.24, 0.51, -0.36], [-2.27, -0.35, 0.37], [-3.17, 0.18, -4.13], [4.41, 0.25, 2.2], [2.71, -0.25, 1.21], [-1.51, 1.55, -0.19], [-2.66, 0.23, 1.51], [4.15, -1.39, 2.06]]}

Bonds of each atom but hydrogen, with their lengths:
O1: C5 1.35, H20 0.96
N2: C5 1.35, H11 1.00, C18 1.45
C5: O1 1.35, N2 1.35, O6 1.21
O6: C5 1.21
O7: C19 1.20
C8: C9 1.38, H17 1.08, C22 1.40
C9: C8 1.38, C12 1.39, H14 1.09
C10: H3 1.08, C16 1.39, C22 1.40
C12: C9 1.39, C16 1.40, C18 1.51
N13: H21 1.01, C22 1.39, H25 1.00
C16: C10 1.39, C12 1.40, H15 1.08
C18: N2 1.45, C12 1.51, C19 1.53, H23 1.09
C19: O7 1.20, C18 1.53, O24 1.34
C22: C8 1.40, C10 1.40, N13 1.39
O24: H4 0.97, C19 1.34

Double bonds: C5=O6, O7=C19
Aromatic bonds: C8:C9, C8:C22, C9:C12, C10:C16, C10:C22, C12:C16

SMILES: Nc1ccc([C@@H](NC(=O)O)C(=O)O)cc1

Atoms in the order of the SMILES: N13, C22, C8, C9, C12, C18, N2, C5, O6, O1, C19, O7, O24, C16, C10


{"atoms": ["C", "S", "C", "C", "H", "H", "H", "C", "H", "H", "C", "H", "C", "H", "C", "C", "H", "C", "H", "H", "C"],
 "positions": [[2.12, 1.85, -3.02], [0.64, 1.88, -2.16], [0.74, -1.23, 0.57], [-2.63, -0.31, 1.99], [-4.24, 0.04, 3.3], [2.31, 2.57, -3.8], [2.82, -0.76, -1.07], [-0.97, 0.53, 0.14], [-3.03, -1.1, 3.9], [-1.29, 1.41, -0.41], [-1.86, 0.06, 1.14], [0.93, -2.05, -0.13], [-3.57, -0.77, 3.01], [3.91, 0.64, -3.01], [1.09, 0.52, -1.19], [2.93, 0.84, -2.59], [-4.16, -1.6, 2.65], [2.34, 0.08, -1.55], [0.01, -1.57, 1.31], [1.67, -1.01, 1.08], [0.23, -0.02, -0.15]]}

Bonds of each atom but hydrogen, with their lengths:
C1: S2 1.71, H6 1.08, C16 1.36
S2: C1 1.71, C15 1.73
C3: H12 1.09, H19 1.09, H20 1.08, C21 1.50
C4: C11 1.21, C13 1.46
C8: H10 1.09, C11 1.42, C21 1.35
C11: C4 1.21, C8 1.42
C13: C4 1.46, H5 1.09, H9 1.09, H17 1.08
C15: S2 1.73, C18 1.37, C21 1.45
C16: C1 1.36, H14 1.08, C18 1.42
C18: H7 1.08, C15 1.37, C16 1.42
C21: C3 1.50, C8 1.35, C15 1.45

Double bond: C8=C21
Triple bond: C4#C11
Aromatic bonds: C1:S2, C1:C16, S2:C15, C15:C18, C16:C18

SMILES: CC#C/C=C(\C)c1cccs1

Atoms in the order of the SMILES: C13, C4, C11, C8, C21, C3, C15, C18, C16, C1, S2


{"atoms": ["H", "H", "H", "C", "H", "H", "H", "C", "H", "C", "C", "O", "C", "H", "H", "C", "C", "H", "H", "C", "H"],
 "positions": [[-0.84, -3.42, 0.72], [0.82, 2.4, 0.52], [-0.42, 0.53, -1.58], [0.42, 1.12, -1.2], [-1.82, -0.29, 2.45], [0.52, -1.39, 0.75], [-2.25, 2.61, 0.31], [-0.84, -0.17, 2.0], [0.67, 1.89, -1.94], [1.96, -0.31, -2.22], [-0.82, 0.99, 1.08], [1.55, 0.27, -1.0], [-0.43, -1.43, 1.28], [1.17, -0.93, -2.65], [2.25, 0.45, -2.95], [-1.39, 1.98, 0.48], [0.05, 1.74, 0.12], [-0.12, 0.02, 2.81], [2.82, -0.94, -2.0], [-1.17, -2.53, 1.25], [-2.13, -2.58, 1.75]]}

Bonds of each atom but hydrogen, with their lengths:
C4: H3 1.09, H9 1.10, O12 1.43, C17 1.50
C8: H5 1.09, C11 1.48, C13 1.51, H18 1.10
C10: O12 1.41, H14 1.09, H15 1.09, H19 1.09
C11: C8 1.48, C16 1.29, C17 1.50
O12: C4 1.43, C10 1.41
C13: H6 1.09, C8 1.51, C20 1.33
C16: H7 1.08, C11 1.29, C17 1.50
C17: H2 1.09, C4 1.50, C11 1.50, C16 1.50
C20: H1 1.09, C13 1.33, H21 1.08

Double bonds: C11=C16, C13=C20

SMILES: C=CCC1=C[C@@H]1COC

Atoms in the order of the SMILES: C20, C13, C8, C11, C16, C17, C4, O12, C10


{"atoms": ["H", "C", "H", "C", "H", "O", "O", "C", "H", "H", "O", "C", "N", "H", "C", "C", "C", "C", "H", "C", "H", "C", "O", "C", "H"],
 "positions": [[-3.94, -1.06, -3.06], [1.23, -0.18, 0.67], [1.79, 3.02, 2.77], [-1.29, -0.28, -0.98], [-3.12, 0.66, -1.63], [-1.27, -2.87, -2.38], [-3.08, -3.25, -3.64], [0.49, 2.0, 1.38], [3.1, -0.84, 1.51], [-1.59, 1.62, -0.15], [3.85, 2.26, 3.7], [-3.0, -1.2, -2.55], [3.73, 1.24, 3.04], [-0.68, -1.16, -1.07], [2.36, -0.05, 1.46], [-0.93, 0.76, -0.2], [-2.33, -2.49, -2.81], [1.61, 2.14, 2.18], [-2.59, -4.07, -3.77], [0.27, 0.85, 0.62], [-0.24, 2.8, 1.35], [-2.52, -0.24, -1.74], [4.53, 0.31, 3.03], [2.53, 1.11, 2.2], [1.09, -1.08, 0.09]]}

Bonds of each atom but hydrogen, with their lengths:
C2: C15 1.38, C20 1.41, H25 1.08
C4: H14 1.07, C16 1.35, C22 1.45
O6: C17 1.21
O7: C17 1.35, H19 0.96
C8: C18 1.38, C20 1.40, H21 1.08
O11: N13 1.22
C12: H1 1.08, C17 1.48, C22 1.34
N13: O11 1.22, O23 1.23, C24 1.47
C15: C2 1.38, H9 1.08, C24 1.39
C16: C4 1.35, H10 1.09, C20 1.46
C17: O6 1.21, O7 1.35, C12 1.48
C18: H3 1.07, C8 1.38, C24 1.38
C20: C2 1.41, C8 1.40, C16 1.46
C22: C4 1.45, H5 1.09, C12 1.34
O23: N13 1.23
C24: N13 1.47, C15 1.39, C18 1.38

Double bonds: C4=C16, O6=C17, O11=N13, C12=C22
Aromatic bonds: C2:C15, C2:C20, C8:C18, C8:C20, C15:C24, C18:C24

SMILES: O=C(O)/C=C\C=C\c1ccc([N+](=O)[O-])cc1

Atoms in the order of the SMILES: O6, C17, O7, C12, C22, C4, C16, C20, C8, C18, C24, N13, O11, O23, C15, C2


{"atoms": ["H", "O", "H", "H", "H", "C", "H", "H", "C", "C", "C", "C", "H", "H", "N", "H", "H", "C", "H", "C", "H", "O", "C", "H"],
 "positions": [[3.27, -1.89, -1.23], [-1.12, 3.25, 0.56], [2.75, -0.99, 0.27], [1.06, -1.44, -2.27], [-0.75, -3.37, 0.67], [2.67, -1.1, -0.8], [0.62, -3.14, -0.43], [0.67, -2.43, 1.2], [-1.72, 2.25, 0.91], [0.02, -2.68, 0.36], [-2.98, 2.32, 1.74], [-0.22, 0.75, -0.25], [-2.88, 3.13, 2.46], [-3.2, 1.39, 2.26], [-1.33, 0.99, 0.56], [0.28, 1.63, -0.62], [-3.82, 2.56, 1.09], [0.16, -0.49, -0.56], [-1.86, 0.2, 0.87], [2.44, 0.14, -1.6], [2.39, 1.08, -1.07], [-0.65, -1.52, -0.12], [1.31, -0.83, -1.41], [2.87, 0.2, -2.59]]}

Bonds of each atom but hydrogen, with their lengths:
O2: C9 1.22
C6: H1 1.08, H3 1.08, C20 1.49, C23 1.51
C9: O2 1.22, C11 1.51, N15 1.36
C10: H5 1.08, H7 1.09, H8 1.09, O22 1.42
C11: C9 1.51, H13 1.09, H14 1.09, H17 1.09
C12: N15 1.39, H16 1.08, C18 1.33
N15: C9 1.36, C12 1.39, H19 1.00
C18: C12 1.33, O22 1.38, C23 1.47
C20: C6 1.49, H21 1.08, C23 1.50, H24 1.08
O22: C10 1.42, C18 1.38
C23: H4 1.08, C6 1.51, C18 1.47, C20 1.50

Double bonds: O2=C9, C12=C18

SMILES: CO/C(=C\NC(C)=O)C1CC1

Atoms in the order of the SMILES: C10, O22, C18, C12, N15, C9, C11, O2, C23, C6, C20


{"atoms": ["O", "H", "C", "C", "H", "C", "H", "H", "C", "H", "C", "H", "C", "N", "H", "O", "H", "Br", "H", "H", "C"],
 "positions": [[1.46, -2.82, 2.33], [-1.57, -2.78, 2.04], [0.11, 2.3, -0.78], [-0.76, -3.31, 1.54], [1.03, 2.87, -0.91], [-0.87, 2.54, -1.87], [-0.62, -4.28, 2.0], [2.26, 1.33, 0.37], [-1.3, 1.59, -2.7], [-1.22, 3.56, -1.97], [1.5, -0.5, 1.03], [-1.02, -3.42, 0.49], [1.44, 0.63, 0.33], [0.39, 0.96, -0.53], [-2.02, 1.83, -3.48], [0.42, -1.37, 0.95], [-0.96, 0.57, -2.64], [-0.67, 3.25, 0.87], [2.32, -0.79, 1.66], [-0.42, 0.37, -0.42], [0.5, -2.52, 1.68]]}

Bonds of each atom but hydrogen, with their lengths:
O1: C21 1.20
C3: H5 1.09, C6 1.49, N14 1.39, Br18 2.06
C4: H2 1.09, H7 1.08, H12 1.09, C21 1.49
C6: C3 1.49, C9 1.33, H10 1.08
C9: C6 1.33, H15 1.09, H17 1.08
C11: C13 1.33, O16 1.39, H19 1.07
C13: H8 1.08, C11 1.33, N14 1.40
N14: C3 1.39, C13 1.40, H20 1.01
O16: C11 1.39, C21 1.36
Br18: C3 2.06
C21: O1 1.20, C4 1.49, O16 1.36

Double bonds: O1=C21, C6=C9, C11=C13

SMILES: C=C[C@@H](Br)N/C=C\OC(C)=O

Atoms in the order of the SMILES: C9, C6, C3, Br18, N14, C13, C11, O16, C21, C4, O1